Molecules in contact (calculated, gas phase, best geometry found, against the relaxed molecules far apart, ±0.1 kcal/mol)

pair	binding energy (kcal/mol)
S/C=C/CBr with formaldehyde (C=O)	5.5
CCC1=CCC1 with thiophene (c1ccsc1)	3.1
CC(C)[C@@H]1C=N1 with N-methylacetamide (CNC(C)=O)	6.9
CS[N@@]1C[C@@H]1S with methyl formate (COC=O)	3.6
C=C(Cl)C1CC1 with benzonitrile (N#Cc1ccccc1)	4.6
tetramethylammonium (C[N+](C)(C)C) with pyridine (c1ccncc1)	14.0
methylamine (CN) with phenol (Oc1ccccc1)	10.1
CC(=O)NCBr with fluoromethane (CF)	5.8